**Geometry, computed (gas phase, Å, at the energy minimum)**

28
C12H13NOS
H -1.5896 0.0958 1.7473
C 0.5641 -3.3329 -2.1308
H 0.0161 -4.7279 -3.7652
H 1.3818 -3.8724 -1.6756
C -0.2640 1.3403 0.5089
H -0.8345 -2.0630 0.9485
H 1.2673 2.0777 -0.8910
N 0.2436 2.1368 1.6210
C -0.1722 -3.7950 -3.2573
C -0.8130 0.0315 0.9955
H 2.0172 -0.0697 -1.6997
C 0.0705 3.6369 3.5235
H 1.1397 1.8905 2.0031
C 1.2359 -0.0177 -0.9514
H -1.8563 -3.0132 -4.4359
H -0.1450 4.7011 3.4863
S -1.1872 -1.5403 -2.6129
C -0.3924 -1.1545 0.5583
C -0.5645 2.9774 2.3240
O -1.7212 3.1891 2.0048
H -0.3890 3.2340 4.4240
C 0.8176 1.1686 -0.5114
H 1.1465 3.4845 3.5729
C 0.6602 -1.3303 -0.4997
C 0.1297 -2.1217 -1.6680
C -1.1528 -2.9206 -3.6261
H 1.4720 -1.9393 -0.0858
H -1.0809 1.9346 0.0927
SMILES: CC(=O)N[C@@H]1C=C[C@@H](c2cccs2)C=C1